Conformers of Fc1ccc(/C=N/[C@@H]2CC[C@H]3O[C@H](S)C[C@H]3C2)nc1, computed (gas phase, atoms numbered as in the SMILES, hydrogens last, machine-learned potential, ±0.1 kcal/mol)

| conformer | shape | ΔE (kcal/mol) |
| --- | --- | --- |
| 1 | C4-C5-C6-N7 1°; C6-N7-C8-C9 -120°; O12-C13-S14-H30 57°; N7 on C8 equatorial; O12 on C11 equatorial; C15 on C16 axial | 0.00 |
| 2 | C4-C5-C6-N7 0°; C6-N7-C8-C9 -128°; O12-C13-S14-H30 58° | 0.93 |
| 3 | C4-C5-C6-N7 0°; C6-N7-C8-C9 -121°; O12-C13-S14-H30 174°; N7 on C8 equatorial; O12 on C11 equatorial; C15 on C16 axial | 1.21 |
| 4 | C4-C5-C6-N7 -3°; C6-N7-C8-C9 -131°; O12-C13-S14-H30 -170° | 2.71 |